# Acidities, computed (isolated molecules, 298.15 K, machine-learned potential, ±3 kJ/mol)

## COC(=O)c1cccc2c1NCCC([N+](=O)[O-])S2

ion formed: atom, deprotonation enthalpy (kJ/mol)
COC(=O)c1cccc2c1NCC[C-]([N+](=O)[O-])S2: C, 1428.7
COC(=O)c1cccc2c1[N-]CCC([N+](=O)[O-])S2: N, 1474.5

## CSc1ccc2cc(CO)oc2c1

CSc1ccc2cc(C[O-])oc2c1: O, 1519.4